# Proton affinities, computed (isolated molecules, 298.15 K, ±1.9 kJ/mol)

## NC1CC2NCOC12

| ion formed | atom | proton affinity (kJ/mol) |
| --- | --- | --- |
| [NH3+]C1CC2NCOC12 | N | 943.9 |
| NC1CC2[NH2+]COC12 | N | 940.4 |
| NC1CC2NC[OH+]C12 | O | 812.3 |

## NC1CCC(Br)CN1

| ion formed | atom | proton affinity (kJ/mol) |
| --- | --- | --- |
| NC1CCC(Br)C[NH2+]1 | N | 954.3 |
| [NH3+]C1CCC(Br)CN1 | N | 911.3 |

## NC1CCC1CO

| ion formed | atom | proton affinity (kJ/mol) |
| --- | --- | --- |
| [NH3+]C1CCC1CO | N | 948.4 |

## NC1CCCC1C(F)F

| ion formed | atom | proton affinity (kJ/mol) |
| --- | --- | --- |
| [NH3+]C1CCCC1C(F)F | N | 926.4 |